# Car of single atoms of Cl and Na, Na13Cl13, calculated

Start (Å):
Cl -9.34 -0.04 0.08
Na -6.56 -0.12 -0.12
Cl -3.81 -0.12 0.08
Na -1.17 -0.03 0.07
Cl 1.59 0.01 0.09
Na 4.32 0.05 0.05
Cl 7.23 -0.01 -0.05
Na 9.42 0.60 -0.03
Cl 9.23 3.19 -0.09
Na 7.15 3.65 -0.01
Cl 4.49 4.09 -0.00
Na 3.24 6.55 -0.10
Cl 1.10 7.50 -0.01
Na -1.73 7.47 -0.12
Cl -4.07 6.91 0.02
Na -5.20 4.42 0.01
Cl -7.60 3.76 0.01
Na -9.32 2.71 0.04
Cl -2.99 -2.86 0.03
Na -8.16 -2.76 -0.04
Cl -6.96 -5.04 0.02
Na -4.33 -5.10 -0.02
Cl 8.28 -2.82 0.01
Na 2.97 -2.86 0.06
Cl 4.39 -5.16 -0.10
Na 6.94 -5.07 0.01

Relaxed: Na13Cl13
Energy released: 190 kcal/mol, ±2%

Relaxed positions (Å):
Cl -8.53 -0.85 0.02
Na -6.20 0.47 -0.06
Cl -3.80 1.33 0.01
Na -1.43 0.28 0.03
Cl 1.13 0.56 0.05
Na 3.68 1.08 0.00
Cl 6.03 0.02 -0.04
Na 8.80 -0.52 -0.04
Cl 9.45 1.97 -0.08
Na 7.00 2.49 -0.08
Cl 4.58 3.57 -0.04
Na 3.10 5.61 -0.04
Cl 1.14 7.15 -0.03
Na -1.35 6.84 0.02
Cl -3.70 6.02 0.06
Na -4.84 3.78 0.02
Cl -7.35 2.84 -0.04
Na -9.48 1.54 0.04
Cl -1.38 -2.35 0.03
Na -7.93 -3.33 0.06
Cl -5.70 -4.42 0.03
Na -3.21 -4.07 0.03
Cl 8.46 -3.03 -0.04
Na 1.26 -2.09 0.02
Cl 3.44 -3.29 -0.03
Na 5.93 -2.69 -0.04

Heated to 2200 K, 1.5 ps at each temperature: Na10Cl10, Na2Cl2 and NaCl

* * *

# Cube of single atoms of H and O, H16O2

Start (Å):
H 1.00 -0.07 0.04
H 2.01 -0.02 0.02
H 2.18 0.90 0.09
H 2.15 1.93 -0.02
H 1.39 2.15 0.06
H 0.27 2.28 0.01
H -0.11 1.62 -0.12
H 0.02 0.03 1.68
H 1.52 -0.05 2.27
H 2.18 0.34 2.19
H 2.23 1.32 2.21
H 1.98 2.15 2.22
H 0.85 2.13 2.25
H -0.04 2.13 2.19
H 0.06 1.07 2.07
O 2.11 -0.03 1.08
H 2.12 2.20 1.06
O -0.02 2.19 1.13

Relaxed: 2 H2O (water), 5 H2 (hydrogen) and 2 H
Energy released: 525 kcal/mol, ±2%

* * *

# Cube of single atoms of N, N18

Start (Å):
N (1.52, -0.02, 0.08); N (2.98, 0.03, -0.04); N (3.24, 1.32, -0.04); N (3.25, 2.97, 0.02); N (2.02, 3.13, -0.02); N (0.46, 3.26, 0.13); N (0.03, 2.09, -0.06); N (0.01, 0.02, 2.32); N (2.13, -0.00, 3.17); N (3.32, 0.57, 3.22); N (3.16, 1.92, 3.25); N (2.83, 3.17, 3.27); N (1.40, 3.17, 3.16); N (-0.02, 3.02, 3.27); N (-0.02, 1.47, 3.23); N (3.18, -0.12, 1.58); N (3.15, 3.11, 1.50); N (-0.02, 3.21, 1.55)

Relaxed: N6, 2 N3 and 3 N2
Energy released: 4154 kJ/mol, ±2%

Heated to 2200 K, 1.5 ps at each temperature: 2 N3 and 6 N2

* * *

# Ladder of single atoms of H, O and S, H4S2O11

Start (Å):
O (-0.07, -0.09, 0.04); O (-0.05, 1.31, 0.07); O (-0.09, 2.68, -0.02); H (0.02, 3.98, 0.15); O (0.04, 5.21, -0.02); O (0.08, 6.53, -0.17); O (-0.05, 7.90, 0.00); S (2.77, 0.02, 0.07); O (2.69, 1.36, -0.02); H (2.80, 2.58, 0.07); O (2.78, 3.87, 0.03); H (2.83, 5.23, -0.05); O (2.72, 6.55, -0.07); H (2.76, 7.86, -0.04); O (1.34, 1.49, -0.03); S (1.32, 4.15, 0.11); O (1.46, 6.61, 0.06)

Relaxed: HSO2, SO2, H2O, HO2 and 2 O2
Energy released: 38.5 eV, ±2%

* * *

# Pair of linked rings of single atoms of Si, Si24

Start (Å):
Si 3.91 -0.08 -0.17
Si 3.09 1.88 0.05
Si 1.81 3.16 -0.01
Si -0.01 3.69 0.06
Si -1.98 3.36 0.09
Si -3.34 1.83 0.03
Si -3.67 -0.06 -0.09
Si -3.10 -1.79 -0.09
Si -1.99 -3.33 0.00
Si 0.04 -3.70 0.12
Si 1.83 -3.08 -0.04
Si 3.27 -1.95 0.05
Si 7.78 0.06 0.05
Si 7.04 0.00 1.89
Si 5.66 0.02 3.09
Si 3.90 0.05 3.64
Si 2.04 -0.07 3.35
Si 0.66 0.05 1.92
Si 0.15 0.06 -0.00
Si 0.64 0.01 -1.80
Si 1.94 -0.02 -3.44
Si 3.87 0.11 -3.70
Si 5.69 -0.09 -3.12
Si 7.16 0.01 -1.85

Relaxed: Si24
Energy released: 988 kcal/mol, ±2%

Relaxed positions (Å):
Si (4.55, -1.12, -0.61); Si (3.25, 0.43, 0.96); Si (2.11, 1.60, -0.71); Si (-0.02, 2.25, 0.11); Si (-1.74, 3.71, 0.60); Si (-2.42, 1.89, -0.50); Si (-3.02, -0.36, -0.87); Si (-1.79, -0.96, 1.12); Si (-1.66, -3.32, 1.38); Si (0.36, -2.46, 1.68); Si (2.31, -1.88, 0.22); Si (4.33, -3.18, 0.52); Si (7.12, 2.05, -0.26); Si (6.25, 0.12, 0.51); Si (4.98, -1.28, 1.93); Si (3.72, 0.22, 3.29); Si (1.71, -0.72, 2.43); Si (-0.12, 0.51, 1.65); Si (-0.69, 0.06, -0.84); Si (1.46, -0.49, -1.58); Si (2.34, 0.07, -3.78); Si (3.44, 2.00, -2.61); Si (4.44, -0.39, -2.84); Si (5.49, 1.36, -1.74)

* * *

# Spider of single atoms of B and N, B22N16

Start (Å):
B (1.10, 1.33, -0.11); B (-0.44, 1.61, 0.01); B (-1.53, 0.69, -0.02); B (-1.49, -0.74, -0.05); B (-0.49, -1.61, -0.05); B (1.06, -1.46, -0.03); N (3.07, 1.30, 0.81); N (4.44, 1.88, 1.42); N (5.46, 2.21, 0.17); N (6.60, 2.67, -1.28); B (1.27, 3.13, 0.78); B (1.87, 4.46, 1.37); B (2.19, 5.47, 0.18); B (2.63, 6.55, -1.12); N (-1.29, 3.12, 0.77); N (-1.79, 4.47, 1.41); N (-2.22, 5.42, 0.15); N (-2.73, 6.39, -1.14); B (-3.12, 1.31, 0.72); B (-4.44, 1.77, 1.29); B (-5.51, 2.21, 0.02); B (-6.52, 2.65, -1.19); N (-3.11, -1.30, 0.81); N (-4.45, -1.84, 1.51); N (-5.54, -2.35, 0.08); N (-6.48, -2.76, -1.16); B (-1.30, -3.16, 0.88); B (-1.85, -4.47, 1.45); B (-2.26, -5.50, 0.19); B (-2.66, -6.47, -1.22); N (1.28, -3.16, 0.86); N (1.87, -4.43, 1.34); N (2.26, -5.49, 0.16); N (2.69, -6.54, -1.16); B (3.02, -1.28, 0.77); B (4.43, -1.79, 1.32); B (5.53, -2.21, 0.10); B (6.63, -2.62, -1.20)

Relaxed: B22N4 and 6 N2 (nitrogen)
Energy released: 7659 kJ/mol, ±2%

Heated to 2200 K, 1.5 ps at each temperature: B22 and 8 N2 (nitrogen)